Enthalpies of homolysis (calculated, gas phase, 298.15 K, some bonds left out, ±0.02 eV):

C#CC=CC1CC1Cc1ccccc1

bond	radicals formed	enthalpy of homolysis (eV)
C-H	C#CC=CC1CC1[CH]c1ccccc1 + hydrogen atom ([H])	3.764
C-C	C#CC=CC1[CH]C1 + benzyl radical ([CH2]c1ccccc1)	3.827
C-H	C#CC=C[C]1CC1Cc1ccccc1 + hydrogen atom ([H])	3.987
C-C	C#CC=CC1CC1[CH2] + phenyl radical ([c]1ccccc1)	4.394
C-H	C#C[C]=CC1CC1Cc1ccccc1 + hydrogen atom ([H])	4.474
C-H	C#CC=CC1C[C]1Cc1ccccc1 + hydrogen atom ([H])	4.645
C-H	C#CC=[C]C1CC1Cc1ccccc1 + hydrogen atom ([H])	4.729
C-H	C#CC=CC1[CH]C1Cc1ccccc1 + hydrogen atom ([H])	4.790
C-H	C#CC=CC1CC1Cc1c[c]ccc1 + hydrogen atom ([H])	4.875
C-H	C#CC=CC1CC1Cc1[c]cccc1 + hydrogen atom ([H])	4.924
C-H	C#CC=CC1CC1Cc1cc[c]cc1 + hydrogen atom ([H])	4.941
C-C	[CH]=CC#C + [CH]1CC1Cc1ccccc1	4.998
C-H	[C]#CC=CC1CC1Cc1ccccc1 + hydrogen atom ([H])	5.599
C-C	[C]#C + [CH]=CC1CC1Cc1ccccc1	6.139

C#CC=CC1CC1OC

bond	radicals formed	enthalpy of homolysis (eV)
C-H	C#CC=C[C]1CC1OC + hydrogen atom ([H])	4.062
C-O	C#CC=CC1[CH]C1 + methoxy radical (C[O])	4.141
C-H	C#CC=CC1CC1O[CH2] + hydrogen atom ([H])	4.247
C-H	C#CC=CC1C[C]1OC + hydrogen atom ([H])	4.443
C-H	C#C[C]=CC1CC1OC + hydrogen atom ([H])	4.452
C-H	C#CC=CC1[CH]C1OC + hydrogen atom ([H])	4.718
C-H	C#CC=[C]C1CC1OC + hydrogen atom ([H])	4.720
C-C	[CH]=CC#C + COC1[CH]C1	4.974
C-H	[C]#CC=CC1CC1OC + hydrogen atom ([H])	5.568
C-C	[C]#C + [CH]=CC1CC1OC	6.066

C#CC=CC1CC1c1ccc(OC)cc1

bond	radicals formed	enthalpy of homolysis (eV)
C-O	C#CC=CC1CC1c1ccc([O])cc1 + methyl radical ([CH3])	2.721
C-H	C#CC=C[C]1CC1c1ccc(OC)cc1 + hydrogen atom ([H])	3.979
C-H	C#CC=CC1C[C]1c1ccc(OC)cc1 + hydrogen atom ([H])	4.200
C-H	C#CC=CC1CC1c1ccc(O[CH2])cc1 + hydrogen atom ([H])	4.249
C-O	C#CC=CC1CC1c1cc[c]cc1 + methoxy radical (C[O])	4.435
C-H	C#C[C]=CC1CC1c1ccc(OC)cc1 + hydrogen atom ([H])	4.454
C-H	C#CC=CC1[CH]C1c1ccc(OC)cc1 + hydrogen atom ([H])	4.707
C-H	C#CC=[C]C1CC1c1ccc(OC)cc1 + hydrogen atom ([H])	4.719
C-H	C#CC=CC1CC1c1c[c]c(OC)cc1 + hydrogen atom ([H])	4.878
C-H	C#CC=CC1CC1c1[c]cc(OC)cc1 + hydrogen atom ([H])	4.895
C-C	[CH]=CC#C + COc1ccc(C2[CH]C2)cc1	4.926
C-C	C#CC=CC1[CH]C1 + COc1cc[c]cc1	4.944
C-H	[C]#CC=CC1CC1c1ccc(OC)cc1 + hydrogen atom ([H])	5.562
C-C	[C]#C + [CH]=CC1CC1c1ccc(OC)cc1	6.066

C#CCC1CC1C=CC

bond	radicals formed	enthalpy of homolysis (eV)
C-H	C#C[CH]C1CC1C=CC + hydrogen atom ([H])	3.717
C-H	C#CCC1CC1C=C[CH2] + hydrogen atom ([H])	3.757
C-C	C#C[CH2] + CC=CC1[CH]C1	3.799
C-H	C#CCC1C[C]1C=CC + hydrogen atom ([H])	4.122
C-C	[CH]=CC1CC1CC#C + methyl radical ([CH3])	4.450
C-H	C#CCC1CC1[C]=CC + hydrogen atom ([H])	4.654
C-H	C#CC[C]1CC1C=CC + hydrogen atom ([H])	4.655
C-H	C#CCC1CC1C=[C]C + hydrogen atom ([H])	4.702
C-H	C#CCC1[CH]C1C=CC + hydrogen atom ([H])	4.716
C-C	C#CCC1[CH]C1 + [CH]=CC	4.782
C-C	[C]#C + [CH2]C1CC1C=CC	5.274
C-H	[C]#CCC1CC1C=CC + hydrogen atom ([H])	5.784

C#CCC1CC1C=CNC(C)=O

bond	radicals formed	enthalpy of homolysis (eV)
C-N	C#CCC1CC1C=C[NH] + acetyl radical (C[C]=O)	3.649
C-H	C#C[CH]C1CC1C=CNC(C)=O + hydrogen atom ([H])	3.803
C-C	C#C[CH2] + CC(=O)NC=CC1[CH]C1	3.899
C-C	C#CCC1CC1C=CN[C]=O + methyl radical ([CH3])	3.965
C-H	C#CCC1C[C]1C=CNC(C)=O + hydrogen atom ([H])	4.027
N-H	C#CCC1CC1C=C[N]C(C)=O + hydrogen atom ([H])	4.123
C-H	C#CCC1CC1C=CNC([CH2])=O + hydrogen atom ([H])	4.327
C-H	C#CC[C]1CC1C=CNC(C)=O + hydrogen atom ([H])	4.719
C-H	C#CCC1[CH]C1C=CNC(C)=O + hydrogen atom ([H])	4.797
C-H	C#CCC1CC1[C]=CNC(C)=O + hydrogen atom ([H])	4.802
C-H	C#CCC1CC1C=[C]NC(C)=O + hydrogen atom ([H])	4.926
C-N	[CH]=CC1CC1CC#C + CC([NH])=O	4.962
C-C	C#CCC1[CH]C1 + [CH]=CNC(C)=O	4.971
C-C	[C]#C + [CH2]C1CC1C=CNC(C)=O	5.392
C-H	[C]#CCC1CC1C=CNC(C)=O + hydrogen atom ([H])	5.858

C#CCC1CC1C=CO

bond	radicals formed	enthalpy of homolysis (eV)
O-H	C#CCC1CC1C=C[O] + hydrogen atom ([H])	3.561
C-H	C#C[CH]C1CC1C=CO + hydrogen atom ([H])	3.850
C-C	C#C[CH2] + OC=CC1[CH]C1	3.897
C-H	C#CCC1C[C]1C=CO + hydrogen atom ([H])	4.064
C-H	C#CC[C]1CC1C=CO + hydrogen atom ([H])	4.666
C-H	C#CCC1[CH]C1C=CO + hydrogen atom ([H])	4.807
C-H	C#CCC1CC1C=[C]O + hydrogen atom ([H])	4.819
C-H	C#CCC1CC1[C]=CO + hydrogen atom ([H])	4.835
C-O	[CH]=CC1CC1CC#C + hydroxyl radical ([OH])	4.912
C-C	C#CCC1[CH]C1 + [CH]=CO	4.956
C-C	[C]#C + [CH2]C1CC1C=CO	5.350
C-H	[C]#CCC1CC1C=CO + hydrogen atom ([H])	5.870

C#CCC1CC1C=CS(C)(=O)=O

bond	radicals formed	enthalpy of homolysis (eV)
C-S	C#CCC1CC1C=C[S](=O)=O + methyl radical ([CH3])	3.125
C-S	[CH]=CC1CC1CC#C + C[S](=O)=O	3.640
C-C	C#C[CH2] + CS(=O)(=O)C=CC1[CH]C1	3.763
C-H	C#C[CH]C1CC1C=CS(C)(=O)=O + hydrogen atom ([H])	3.776
C-H	C#CCC1C[C]1C=CS(C)(=O)=O + hydrogen atom ([H])	4.168
C-H	C#CCC1CC1C=CS([CH2])(=O)=O + hydrogen atom ([H])	4.510
C-H	C#CCC1CC1[C]=CS(C)(=O)=O + hydrogen atom ([H])	4.604
C-H	C#CC[C]1CC1C=CS(C)(=O)=O + hydrogen atom ([H])	4.614
C-H	C#CCC1[CH]C1C=CS(C)(=O)=O + hydrogen atom ([H])	4.766
C-H	C#CCC1CC1C=[C]S(C)(=O)=O + hydrogen atom ([H])	4.877
C-C	C#CCC1[CH]C1 + [CH]=CS(C)(=O)=O	4.881
C-C	[C]#C + [CH2]C1CC1C=CS(C)(=O)=O	5.288
C-H	[C]#CCC1CC1C=CS(C)(=O)=O + hydrogen atom ([H])	5.777

C#CCC1CC1C=Cc1ccc(OC)cc1

bond	radicals formed	enthalpy of homolysis (eV)
C-O	C#CCC1CC1C=Cc1ccc([O])cc1 + methyl radical ([CH3])	2.674
C-C	C#C[CH2] + COc1ccc(C=CC2[CH]C2)cc1	3.771
C-H	C#C[CH]C1CC1C=Cc1ccc(OC)cc1 + hydrogen atom ([H])	3.791
C-H	C#CCC1C[C]1C=Cc1ccc(OC)cc1 + hydrogen atom ([H])	3.944
C-H	C#CCC1CC1C=Cc1ccc(O[CH2])cc1 + hydrogen atom ([H])	4.271
C-O	C#CCC1CC1C=Cc1cc[c]cc1 + methoxy radical (C[O])	4.451
C-H	C#CCC1CC1C=[C]c1ccc(OC)cc1 + hydrogen atom ([H])	4.530
C-H	C#CCC1CC1[C]=Cc1ccc(OC)cc1 + hydrogen atom ([H])	4.649
C-H	C#CC[C]1CC1C=Cc1ccc(OC)cc1 + hydrogen atom ([H])	4.667
C-H	C#CCC1[CH]C1C=Cc1ccc(OC)cc1 + hydrogen atom ([H])	4.732
C-C	C#CCC1[CH]C1 + [CH]=Cc1ccc(OC)cc1	4.813
C-H	C#CCC1CC1C=Cc1[c]cc(OC)cc1 + hydrogen atom ([H])	4.894
C-H	C#CCC1CC1C=Cc1c[c]c(OC)cc1 + hydrogen atom ([H])	4.904
C-C	[CH]=CC1CC1CC#C + COc1cc[c]cc1	5.179
C-C	[C]#C + [CH2]C1CC1C=Cc1ccc(OC)cc1	5.331
C-H	[C]#CCC1CC1C=Cc1ccc(OC)cc1 + hydrogen atom ([H])	5.805